Molecules relaxed and distorted: calculated positions (bohr); atoms in the order of the SMILES, hydrogens last

C#CC/C=C(/Oc1ccccc1)C1CC1

0.0250 hartree higher:
atom x y z
C1 -8.001 0.951 -1.916
C2 -6.957 0.227 -0.026
C3 -5.630 -0.670 2.235
C4 -3.067 -1.705 1.588
C5 -0.869 -0.591 2.112
O6 1.352 -1.821 1.434
C7 2.207 -1.547 -1.001
C8 0.971 -0.137 -2.840
C9 2.028 0.030 -5.246
C10 4.278 -1.191 -5.820
C11 5.701 -2.714 -4.004
C12 4.469 -2.778 -1.550
C13 -0.451 1.805 3.467
C14 1.846 3.393 2.877
C15 1.710 1.991 5.325
H16 -8.931 1.589 -3.574
H17 -5.491 0.868 3.593
H18 -6.765 -2.144 3.126
H19 -3.011 -3.461 0.539
H20 -0.790 0.804 -2.417
H21 1.067 1.127 -6.675
H22 5.077 -1.055 -7.692
H23 7.244 -3.562 -4.374
H24 5.384 -3.856 -0.078
H25 -2.141 2.837 3.953
H26 1.591 5.417 2.901
H27 3.132 2.692 1.459
H28 2.886 0.337 5.517
H29 1.371 3.044 7.039

Relaxed:
atom x y z
C1 -8.001 0.951 -1.916
C2 -6.957 0.227 -0.026
C3 -5.630 -0.670 2.235
C4 -3.067 -1.705 1.588
C5 -0.869 -0.591 2.112
O6 1.352 -1.821 1.434
C7 2.207 -1.547 -1.001
C8 0.971 -0.137 -2.840
C9 2.028 0.030 -5.246
C10 4.278 -1.191 -5.820
C11 5.491 -2.598 -3.956
C12 4.469 -2.778 -1.550
C13 -0.451 1.805 3.467
C14 1.846 3.393 2.877
C15 1.710 1.991 5.325
H16 -8.931 1.589 -3.574
H17 -5.491 0.868 3.593
H18 -6.765 -2.144 3.126
H19 -3.011 -3.461 0.539
H20 -0.790 0.804 -2.417
H21 1.067 1.127 -6.675
H22 5.077 -1.055 -7.692
H23 7.244 -3.562 -4.374
H24 5.384 -3.856 -0.078
H25 -2.141 2.837 3.953
H26 1.591 5.417 2.901
H27 3.132 2.692 1.459
H28 2.886 0.337 5.517
H29 1.371 3.044 7.039

NC(=O)/C=C/c1cccc(C2CCC2)c1

0.0193 hartree higher:
atom x y z
N1 -10.108 2.529 -3.446
C2 -7.800 3.080 -2.441
O3 -7.282 5.183 -1.662
C4 -5.989 0.936 -2.430
C5 -3.673 1.270 -1.468
C6 -1.648 -0.604 -1.313
C7 -1.769 -2.959 -2.516
C8 0.217 -4.647 -2.298
C9 2.350 -4.019 -0.884
C10 2.523 -1.690 0.329
C11 4.807 -1.009 1.852
C12 6.163 1.548 1.399
C13 6.686 1.687 4.265
C14 4.503 -0.209 4.654
C15 0.506 -0.009 0.086
H16 -11.449 3.864 -3.346
H17 -10.613 0.749 -3.837
H18 -6.597 -0.859 -3.200
H19 -3.265 3.131 -0.715
H20 -3.401 -3.457 -3.642
H21 0.123 -6.456 -3.244
H22 3.898 -5.347 -0.734
H23 6.188 -2.536 1.731
H24 4.814 2.994 0.821
H25 7.758 1.560 0.101
H26 6.513 3.886 5.365
H27 8.501 0.840 4.734
H28 4.708 -1.669 6.085
H29 2.711 0.766 4.936
H30 0.594 1.821 1.004

Relaxed:
atom x y z
N1 -10.108 2.529 -3.446
C2 -7.800 3.080 -2.441
O3 -7.282 5.183 -1.662
C4 -5.989 0.936 -2.430
C5 -3.673 1.270 -1.468
C6 -1.648 -0.604 -1.313
C7 -1.769 -2.959 -2.516
C8 0.217 -4.647 -2.298
C9 2.350 -4.019 -0.884
C10 2.523 -1.690 0.329
C11 4.807 -1.009 1.852
C12 6.163 1.548 1.399
C13 6.686 1.687 4.265
C14 4.503 -0.209 4.654
C15 0.506 -0.009 0.086
H16 -11.449 3.864 -3.346
H17 -10.613 0.749 -3.837
H18 -6.597 -0.859 -3.200
H19 -3.265 3.131 -0.715
H20 -3.401 -3.457 -3.642
H21 0.123 -6.456 -3.244
H22 3.898 -5.347 -0.734
H23 6.188 -2.536 1.731
H24 4.814 2.994 0.821
H25 7.758 1.560 0.101
H26 6.542 3.520 5.181
H27 8.501 0.840 4.734
H28 4.708 -1.669 6.085
H29 2.711 0.766 4.936
H30 0.594 1.821 1.004

CC(=O)OC(O)(O)C[N+](=O)[O-]

Relaxed:
atom x y z
C1 -4.112 2.053 -2.606
C2 -2.863 -0.228 -1.499
O3 -3.597 -2.373 -1.713
O4 -0.781 0.431 -0.165
C5 0.769 -1.600 0.818
O6 1.948 -2.825 -1.140
O7 -0.580 -3.268 2.240
C8 2.569 -0.285 2.642
N9 3.940 1.837 1.397
O10 4.067 3.831 2.524
O11 4.898 1.418 -0.676
H12 -5.735 1.468 -3.709
H13 -2.770 3.075 -3.781
H14 -4.700 3.312 -1.090
H15 3.196 -1.675 -1.822
H16 -1.773 -4.050 1.094
H17 3.985 -1.631 3.270
H18 1.539 0.514 4.218

0.0446 hartree higher:
atom x y z
C1 -4.046 2.092 -2.616
C2 -2.932 -0.223 -1.363
O3 -3.516 -2.485 -1.801
O4 -0.685 0.299 -0.270
C5 0.811 -1.448 0.730
O6 1.926 -2.718 -1.108
O7 -0.627 -3.275 2.279
C8 2.467 -0.268 2.682
N9 4.024 1.853 1.379
O10 4.108 3.749 2.571
O11 4.944 1.362 -0.759
H12 -5.604 1.597 -3.614
H13 -2.730 3.141 -3.958
H14 -4.707 3.248 -1.059
H15 3.182 -1.655 -1.787
H16 -1.769 -4.017 1.033
H17 3.954 -1.640 3.272
H18 1.421 0.678 4.210